Geometry, calculated (gas phase, Å, at the energy minimum)

28
C12H12N2O2
H -3.755 0.538 -0.936
C -1.106 2.577 -0.287
H 3.699 2.690 1.972
C -1.738 -1.532 -0.477
H -0.873 3.633 -0.226
H 1.257 -0.829 0.417
H 1.355 3.103 -0.208
H -0.226 -5.361 -0.083
C -0.423 0.299 -0.140
H 4.314 1.934 0.509
H -2.572 -2.180 -0.685
C -0.788 -4.445 -0.233
C -2.417 2.180 -0.595
C -1.747 -0.107 -0.453
H -1.615 -4.398 0.476
C -2.750 0.846 -0.687
C 0.129 -3.267 -0.039
H -1.212 -4.430 -1.236
H -3.166 2.941 -0.764
C -0.452 -1.927 -0.189
O 1.307 -3.398 0.238
N 1.218 2.167 0.129
C -0.089 1.662 -0.066
O 2.198 0.549 1.402
C 3.481 2.497 0.924
N 0.341 -0.822 -0.011
C 2.245 1.636 0.852
H 3.387 3.442 0.394
SMILES: CC(=O)Nc1cccc2cc(C(C)=O)[nH]c12